## Tautomeric equilibria (calculated, isolated molecules, 298.15 K, from a machine-learned potential, ±0.4 kcal/mol)

tautomer A: tautomer B; ΔH (A to B) (kcal/mol); ΔG (A to B) (kcal/mol)
CC(=O)OC(C)(C)CS(C)(=O)=O: C=C(O)OC(C)(C)CS(C)(=O)=O; 25.5; 26.4
O=C(O)C(COC(F)(F)F)c1ccccc1: OC(O)=C(COC(F)(F)F)c1ccccc1; 20.3; 20.5
CCCC(=O)OCC=O: CCCC(=O)OC=CO; 6.7; 6.6
CCCC(=O)OCC=O: CCC=C(O)OC=CO; 34.0; 33.3
CCCC(=O)OCC=O: CCC=C(O)OCC=O; 26.2; 25.6